Enthalpies of isomers (calculated, isolated molecules, 298.15 K, ±0.2 kcal/mol)

**C10H15FO**

{"isomer": "C=C(CO/C=C/CF)C1CCC1", "enthalpy_above_the_lowest_of_these_kcal_per_mol": 0.0}
{"isomer": "C=C(CO/C=C\\CF)C1CCC1", "enthalpy_above_the_lowest_of_these_kcal_per_mol": 0.9}

**C5H10BrN**

{"isomer": "CCC/N=C\\CBr", "enthalpy_above_the_lowest_of_these_kcal_per_mol": 3.9}
{"isomer": "CCC/N=C/CBr", "enthalpy_above_the_lowest_of_these_kcal_per_mol": 0.0}

**C15H32N2OSSi**

{"isomer": "COC[Si](C)(C)[C@H]1CC[C@H](S)N[C@@H]2CC[C@H](N(C)C)[C@H]21", "enthalpy_above_the_lowest_of_these_kcal_per_mol": 0.0}
{"isomer": "COC[Si](C)(C)[C@H]1CC[C@H](S)N[C@@H]2CC[C@H](N(C)C)[C@@H]21", "enthalpy_above_the_lowest_of_these_kcal_per_mol": 0.9}
{"isomer": "COC[Si](C)(C)[C@H]1CC[C@H](S)N[C@H]2CC[C@@H](N(C)C)[C@@H]12", "enthalpy_above_the_lowest_of_these_kcal_per_mol": 4.0}
{"isomer": "COC[Si](C)(C)[C@H]1CC[C@H](S)N[C@@H]2CC[C@@H](N(C)C)[C@@H]21", "enthalpy_above_the_lowest_of_these_kcal_per_mol": 0.5}